Calculated bond lengths and angles (gas phase, atoms numbered as in the SMILES, hydrogens last)

CCc1nccnc1NN:

bond: length (Å)
- C1-C2: 1.519
- C2-C3: 1.503
- C3:N4: 1.317
- N4:C5: 1.348
- C5:C6: 1.374
- C6:N7: 1.345
- N7:C8: 1.322
- C8-N9: 1.381
- N9-N10: 1.411
- C8:C3: 1.425

angle: value (degrees)
- C1-C2-C3: 113.9
- C2-C3-N4: 119.6
- C2-C3-C8: 120.2
- N4-C3-C8: 120.2
- C3-N4-C5: 117.7
- N4-C5-C6: 121.4
- C5-C6-N7: 122.2
- C6-N7-C8: 116.2
- N7-C8-N9: 118.3
- N7-C8-C3: 122.3
- N9-C8-C3: 119.4
- C8-N9-N10: 119.3

Br[C@H]1CC[C@H](C2CC2)C1:

bond: length (Å)
- Br1-C2: 1.965
- C2-C3: 1.520
- C3-C4: 1.538
- C4-C5: 1.552
- C5-C6: 1.503
- C6-C7: 1.501
- C7-C8: 1.507
- C5-C9: 1.537
- C9-C2: 1.516
- C8-C6: 1.501

angle: value (degrees)
- Br1-C2-C3: 109.9
- Br1-C2-C9: 109.9
- C3-C2-C9: 103.2
- C2-C3-C4: 104.6
- C3-C4-C5: 106.2
- C4-C5-C6: 113.8
- C4-C5-C9: 104.9
- C6-C5-C9: 112.7
- C5-C6-C7: 119.8
- C5-C6-C8: 119.5
- C7-C6-C8: 60.2
- C6-C7-C8: 59.9
- C7-C8-C6: 59.9
- C5-C9-C2: 104.8

Br[C@H]1CC[C@@H](C2CC2)C1:

bond: length (Å)
- Br1-C2: 1.967
- C2-C3: 1.520
- C3-C4: 1.527
- C4-C5: 1.545
- C5-C6: 1.504
- C6-C7: 1.501
- C7-C8: 1.507
- C5-C9: 1.552
- C9-C2: 1.524
- C8-C6: 1.500

angle: value (degrees)
- Br1-C2-C3: 109.7
- Br1-C2-C9: 110.4
- C3-C2-C9: 104.0
- C2-C3-C4: 103.3
- C3-C4-C5: 105.0
- C4-C5-C6: 112.7
- C4-C5-C9: 105.4
- C6-C5-C9: 113.4
- C5-C6-C7: 119.2
- C5-C6-C8: 119.6
- C7-C6-C8: 60.3
- C6-C7-C8: 59.9
- C7-C8-C6: 59.9
- C5-C9-C2: 106.1

C[S@](=O)[C@H]1CC[C@@H](CCO)C1=O:

bond: length (Å)
- C1-S2: 1.793
- S2=O3: 1.495
- S2-C4: 1.827
- C4-C5: 1.528
- C5-C6: 1.537
- C6-C7: 1.530
- C7-C8: 1.526
- C8-C9: 1.522
- C9-O10: 1.416
- C7-C11: 1.523
- C11=O12: 1.203
- C11-C4: 1.534

angle: value (degrees)
- C1-S2-O3: 105.0
- C1-S2-C4: 96.7
- O3-S2-C4: 107.1
- S2-C4-C5: 113.1
- S2-C4-C11: 109.3
- C5-C4-C11: 104.8
- C4-C5-C6: 104.7
- C5-C6-C7: 105.4
- C6-C7-C8: 117.8
- C6-C7-C11: 104.7
- C8-C7-C11: 112.8
- C7-C8-C9: 113.6
- C8-C9-O10: 111.1
- C7-C11-O12: 126.6

CN(C)[C@H]1C[C@@H](CN)[C@@H](C(=O)c2scnc2Oc2cnn[nH]2)C1:

bond: length (Å)
- C1-N2: 1.453
- N2-C3: 1.453
- N2-C4: 1.454
- C4-C5: 1.527
- C5-C6: 1.537
- C6-C7: 1.519
- C7-N8: 1.461
- C6-C9: 1.567
- C9-C10: 1.513
- C10=O11: 1.217
- C10-C12: 1.476
- C12:S13: 1.716
- S13:C14: 1.701
- C14:N15: 1.312
- N15:C16: 1.358
- C16-O17: 1.361
- O17-C18: 1.355
- C18:C19: 1.369
- C19:N20: 1.362
- N20:N21: 1.301
- N21:N22: 1.347
- C9-C23: 1.530
- C23-C4: 1.525
- C16:C12: 1.372
- N22:C18: 1.346

angle: value (degrees)
- C1-N2-C3: 109.3
- C1-N2-C4: 111.1
- C3-N2-C4: 111.0
- N2-C4-C5: 113.1
- N2-C4-C23: 113.5
- C5-C4-C23: 101.8
- C4-C5-C6: 106.0
- C5-C6-C7: 111.2
- C5-C6-C9: 104.9
- C7-C6-C9: 115.4
- C6-C7-N8: 110.3
- C6-C9-C10: 115.1
- C6-C9-C23: 104.8
- C10-C9-C23: 111.3

CSc1cnccc1/N=C(/NN)c1cccc(C(=O)O)n1:

bond: length (Å)
- C1-S2: 1.807
- S2-C3: 1.766
- C3:C4: 1.396
- C4:N5: 1.331
- N5:C6: 1.338
- C6:C7: 1.385
- C7:C8: 1.395
- C8-N9: 1.395
- N9=C10: 1.280
- C10-N11: 1.371
- N11-N12: 1.408
- C10-C13: 1.492
- C13:C14: 1.393
- C14:C15: 1.390
- C15:C16: 1.387
- C16:C17: 1.389
- C17-C18: 1.505
- C18=O19: 1.201
- C18-O20: 1.333
- C17:N21: 1.332
- C8:C3: 1.404
- N21:C13: 1.334

angle: value (degrees)
- C1-S2-C3: 99.6
- S2-C3-C4: 119.3
- S2-C3-C8: 122.5
- C4-C3-C8: 118.1
- C3-C4-N5: 124.7
- C4-N5-C6: 116.4
- N5-C6-C7: 124.0
- C6-C7-C8: 119.4
- C7-C8-N9: 119.8
- C7-C8-C3: 117.4
- N9-C8-C3: 122.6
- C8-N9-C10: 121.2
- N9-C10-N11: 119.7
- N9-C10-C13: 126.2